## Computed conformers of COC(=O)/C(=N\c1cnc(P(C)C)cn1)[C@H]1COCN(C(N)=O)C1 (isolated molecules, atoms numbered as in the SMILES, hydrogens last, ±0.4 kJ/mol)

conformer: shape, relative energy (kJ/mol)
- 1: C1-O2-C3-O4 2°; O2-C3-C5-N6 127°; C5-N6-C7-C8 142°; N9-C10-P11-C12 -49°; C3-C5-C16-C17 -177°, 0.0
- 2: C1-O2-C3-O4 -7°; O2-C3-C5-N6 -58°; C5-N6-C7-C8 141°; N9-C10-P11-C12 49°; C3-C5-C16-C17 -46°, 9.1
- 3: C1-O2-C3-O4 -9°; O2-C3-C5-N6 -64°; C5-N6-C7-C8 150°; N9-C10-P11-C12 -121°; C3-C5-C16-C17 172°, 10.6
- 4: C1-O2-C3-O4 1°; O2-C3-C5-N6 -120°; C5-N6-C7-C8 -122°; N9-C10-P11-C12 -47°; C3-C5-C16-C17 -13°, 11.0
- 5: C1-O2-C3-O4 8°; O2-C3-C5-N6 57°; C5-N6-C7-C8 -142°; N9-C10-P11-C12 52°; C3-C5-C16-C17 -77°, 11.4